Calculated positions (bohr) and forces (hartree/bohr, ±0.00018), distorted molecules. Atoms in the order of the SMILES, hydrogens last

COCC[C@H](OC(C)=O)C1CCC1

Energy above the relaxed shape: 0.0190 hartree

atom x y z Fx Fy Fz
C1 -0.534 -7.557 2.352 -0.0086 0.0130 -0.0280
O2 -1.554 -5.057 2.088 0.0187 -0.0158 0.0173
C3 0.038 -3.350 3.396 0.0182 0.0125 -0.0412
C4 -0.955 -0.731 2.855 -0.0147 0.0205 0.0077
C5 -0.909 0.149 0.049 0.0171 -0.0451 0.0314
O6 1.729 0.305 -0.634 0.0022 0.0107 0.0104
C7 2.432 -0.671 -2.848 -0.0050 -0.0091 -0.0030
C8 5.214 -0.410 -3.263 -0.0086 0.0436 -0.0010
O9 0.985 -1.665 -4.291 -0.0010 -0.0018 -0.0072
C10 -2.246 2.508 -0.346 0.0158 0.0495 0.0049
C11 -1.961 3.865 -2.865 -0.0270 0.0195 -0.0346
C12 -1.922 6.505 -1.471 -0.0001 -0.0288 -0.0009
C13 -1.163 5.021 0.916 0.0202 -0.0204 -0.0157
H14 1.316 -7.758 1.430 -0.0030 0.0046 0.0013
H15 -1.873 -8.740 1.397 -0.0039 -0.0094 -0.0044
H16 -0.378 -8.164 4.257 0.0008 -0.0010 0.0222
H17 0.138 -3.673 5.384 -0.0048 -0.0069 0.0175
H18 2.034 -3.546 2.649 -0.0168 0.0021 0.0063
H19 -2.952 -0.653 3.570 0.0146 -0.0009 -0.0097
H20 0.066 0.673 4.005 0.0002 -0.0044 -0.0038
H21 -1.711 -1.359 -1.035 -0.0060 -0.0069 -0.0103
H22 6.204 -1.154 -1.670 0.0088 -0.0084 0.0072
H23 5.697 -1.264 -5.049 0.0049 -0.0004 -0.0010
H24 5.597 1.722 -3.239 -0.0011 -0.0303 -0.0050
H25 -4.180 2.271 0.184 -0.0145 -0.0013 0.0012
H26 -3.540 3.585 -4.332 0.0258 0.0024 0.0207
H27 -0.127 3.568 -3.779 -0.0053 -0.0042 0.0033
H28 -0.639 7.921 -2.180 0.0026 0.0038 -0.0006
H29 -3.795 7.243 -1.284 -0.0110 0.0067 -0.0012
H30 -1.858 5.529 2.738 -0.0054 0.0069 0.0118
H31 0.934 4.880 0.948 -0.0131 -0.0007 0.0043

C=C/C=C(\C(=O)C=O)S(C)(=O)=O

Energy above the relaxed shape: 0.2079 hartree

atom x y z Fx Fy Fz
C1 -6.101 -2.681 -2.062 0.0910 0.0038 -0.0825
C2 -3.629 -1.858 -2.498 0.0135 0.0148 0.0525
C3 -2.171 -0.157 -0.375 -0.1992 -0.1007 -0.0355
C4 0.041 0.559 -0.418 0.1520 0.0529 0.0176
C5 2.030 0.386 -2.296 -0.1202 -0.0072 -0.1684
O6 1.368 0.120 -4.924 0.0279 0.0120 0.1343
C7 4.596 0.242 -2.129 0.0911 -0.0512 0.0969
O8 5.407 -1.141 -0.233 -0.0159 0.0523 -0.0802
S9 0.869 2.517 2.186 0.2010 0.0628 -0.1652
C10 2.050 0.833 4.393 0.0895 -0.1602 0.0369
O11 2.932 4.409 1.040 -0.0703 -0.0809 0.0395
O12 -1.168 3.601 3.143 -0.1748 0.0848 0.0703
H13 -7.104 -1.971 -0.554 -0.0279 0.0071 0.0269
H14 -6.705 -3.707 -3.815 -0.0129 0.0048 0.0317
H15 -2.282 -2.458 -4.012 -0.0250 0.0054 0.0094
H16 -3.427 0.064 1.307 0.0151 0.0075 -0.0150
H17 5.684 1.168 -3.624 0.0066 -0.0078 0.0071
H18 4.033 -0.440 3.578 -0.0623 0.0390 0.0160
H19 0.691 -0.863 5.024 0.0272 0.0468 -0.0089
H20 2.964 1.888 5.834 -0.0066 0.0142 0.0165

CC(=O)[C@H]1C(=O)N[C@H]1c1ccco1

Energy above the relaxed shape: 0.0126 hartree

atom x y z Fx Fy Fz
C1 3.613 -3.144 -1.736 0.0378 -0.0053 0.0191
C2 3.163 -1.135 0.221 -0.0109 0.0041 0.0060
O3 3.146 -1.485 2.491 0.0043 -0.0037 -0.0096
C4 2.581 1.540 -0.696 0.0166 -0.0067 -0.0002
C5 1.739 1.974 -3.414 -0.0110 0.0067 -0.0292
O6 2.488 1.455 -5.521 -0.0016 0.0026 0.0208
N7 -0.387 3.293 -2.630 0.0224 -0.0176 0.0199
C8 0.005 2.681 0.084 0.0073 0.0510 0.0141
C9 -1.878 1.048 1.299 0.0160 -0.0110 -0.0355
C10 -3.221 1.213 3.389 -0.0300 0.0247 0.0552
C11 -4.757 -1.065 3.572 0.0207 0.0065 -0.0125
C12 -4.092 -2.425 1.500 0.0007 0.0188 0.0100
O13 -2.380 -1.183 0.061 0.0041 0.0073 0.0031
H14 1.961 -3.492 -2.798 -0.0225 -0.0045 -0.0088
H15 4.990 -2.420 -3.133 -0.0034 -0.0056 0.0077
H16 4.309 -4.897 -0.762 -0.0075 0.0175 -0.0127
H17 4.235 2.736 -0.202 -0.0120 -0.0057 -0.0020
H18 -1.948 3.849 -3.506 -0.0099 0.0017 -0.0092
H19 0.259 4.505 1.245 -0.0069 -0.0299 -0.0140
H20 -3.225 2.884 4.731 0.0009 -0.0278 -0.0204
H21 -5.981 -1.652 5.057 -0.0056 0.0003 0.0043
H22 -4.633 -4.164 0.752 -0.0094 -0.0235 -0.0059

CC(=O)NCC(O)(O)Br

Energy above the relaxed shape: 0.0972 hartree

atom x y z Fx Fy Fz
C1 0.415 5.070 0.514 0.0274 0.0395 -0.0016
C2 0.170 2.276 1.021 -0.1523 0.0211 0.0369
O3 -2.034 1.692 2.059 0.0746 0.0042 -0.0237
N4 1.703 0.534 0.266 0.0369 -0.0266 -0.0204
C5 1.152 -2.351 0.651 0.0357 0.0920 -0.0817
C6 -1.035 -3.192 -0.919 -0.0012 -0.0525 -0.0179
O7 -0.743 -5.823 -0.926 -0.0063 0.0273 -0.0100
O8 -3.441 -2.581 -0.073 0.0018 -0.1636 -0.0886
Br9 -0.327 -1.786 -4.553 -0.0083 -0.0079 0.0107
H10 0.639 6.107 2.397 -0.0118 -0.0166 -0.0244
H11 2.281 5.324 -0.320 0.0034 0.0070 -0.0062
H12 -0.979 6.270 -0.800 0.0224 -0.0441 0.0333
H13 3.022 1.184 -1.004 -0.0062 -0.0177 0.0102
H14 2.989 -3.072 0.075 -0.0109 -0.0181 0.0094
H15 0.533 -2.282 2.414 -0.0134 -0.0170 0.0874
H16 -2.375 -6.343 -1.486 -0.0083 -0.0155 -0.0025
H17 -2.969 -1.177 0.516 0.0166 0.1885 0.0890

[C-]#[N+]CCC

Energy above the relaxed shape: 0.1368 hartree

atom x y z Fx Fy Fz
C1 3.525 -0.067 -3.665 0.1989 -0.1358 -0.1639
N2 2.159 0.878 -2.516 -0.2469 0.1547 0.1748
C3 0.065 2.171 -0.999 0.2924 -0.0570 0.1638
C4 -0.415 0.449 1.365 0.0874 -0.0326 0.0088
C5 -1.367 -2.110 0.656 0.1517 -0.0594 0.0854
H6 -1.375 2.416 -1.800 -0.2066 0.0434 -0.1344
H7 1.208 3.823 -0.208 -0.0320 -0.0114 -0.0187
H8 1.589 -0.122 2.628 -0.0491 0.0282 -0.0438
H9 -1.431 1.398 2.778 -0.0248 0.0134 0.0122
H10 -1.526 -3.466 2.301 -0.0020 0.0239 -0.0051
H11 -2.920 -2.199 -0.118 -0.1644 0.0005 -0.0834
H12 -0.093 -3.419 -0.479 -0.0046 0.0321 0.0041

CO/C=C\C=C\CC(=O)O

Energy above the relaxed shape: 0.0105 hartree

atom x y z Fx Fy Fz
C1 -6.060 -3.783 3.219 -0.0003 0.0003 0.0009
O2 -3.760 -2.881 2.180 0.0072 0.0052 -0.0014
C3 -2.530 -1.199 3.674 0.0278 0.0243 0.0054
C4 -0.429 0.183 2.974 -0.0677 -0.0862 -0.0775
C5 0.544 -0.132 0.347 0.0044 0.0130 0.0237
C6 2.591 1.138 -0.428 0.0003 -0.0009 -0.0028
C7 3.667 0.902 -3.024 0.0009 0.0000 -0.0002
C8 4.109 3.423 -4.271 -0.0002 -0.0004 0.0000
O9 4.032 5.452 -3.254 0.0001 0.0003 0.0000
O10 4.672 3.147 -6.745 -0.0001 -0.0006 0.0001
H11 -6.775 -5.204 1.925 0.0003 0.0003 -0.0001
H12 -5.745 -4.638 5.070 0.0001 0.0002 -0.0004
H13 -7.434 -2.255 3.393 0.0003 -0.0002 0.0000
H14 -3.270 -0.976 5.572 -0.0026 -0.0018 0.0004
H15 0.392 1.348 4.197 0.0322 0.0460 0.0486
H16 -0.416 -1.392 -0.951 -0.0024 -0.0001 0.0041
H17 3.548 2.419 0.852 -0.0002 -0.0002 -0.0003
H18 2.459 -0.234 -4.244 -0.0001 0.0000 -0.0002
H19 5.507 -0.044 -2.992 -0.0002 0.0002 -0.0001
H20 4.967 4.827 -7.389 0.0001 0.0006 -0.0002

NC#CCc1ccco1

Energy above the relaxed shape: 0.0526 hartree

atom x y z Fx Fy Fz
N1 1.065 -5.712 4.419 -0.0017 0.0125 -0.0039
C2 0.496 -3.336 3.529 -0.0364 0.0672 -0.0158
C3 -0.234 -1.167 2.918 0.0408 -0.1326 0.0468
C4 -1.017 1.234 2.261 -0.0054 0.0518 -0.0578
C5 -0.541 1.664 -0.641 0.0605 0.0671 0.0782
C6 1.143 3.437 -1.727 -0.0968 -0.0807 -0.0457
C7 0.462 3.080 -4.476 0.1322 0.1121 0.0358
C8 -1.002 1.251 -4.562 -0.1241 -0.1395 -0.0516
O9 -1.794 0.306 -2.228 -0.0043 -0.0018 -0.0401
H10 -0.175 -7.078 3.936 -0.0052 0.0050 -0.0008
H11 2.736 -6.181 3.705 0.0166 -0.0096 -0.0008
H12 -0.040 2.732 3.282 0.0014 -0.0006 -0.0007
H13 -3.018 1.524 2.552 -0.0074 -0.0016 0.0042
H14 2.303 4.740 -0.971 0.0338 0.0382 0.0277
H15 1.633 4.011 -5.930 -0.0204 -0.0089 0.0044
H16 -1.922 0.127 -6.128 0.0162 0.0212 0.0200

CC(=O)N/C=N\C(=O)Cc1cccs1

Energy above the relaxed shape: 0.0721 hartree

atom x y z Fx Fy Fz
C1 6.458 -0.682 4.638 0.0854 -0.0722 0.1388
C2 3.952 -1.136 5.531 -0.0506 0.0134 -0.0282
O3 2.982 -2.259 7.263 0.0171 0.0011 -0.0007
N4 2.516 0.072 3.670 -0.0345 0.0021 0.0015
C5 -0.051 0.058 3.701 -0.0011 0.0025 -0.0029
N6 -1.553 1.070 2.064 -0.0016 -0.0005 0.0000
C7 -0.522 2.354 -0.004 0.0004 0.0004 0.0004
O8 1.715 2.831 -0.334 0.0000 -0.0001 -0.0001
C9 -2.498 3.132 -1.913 -0.0002 -0.0003 -0.0001
C10 -3.391 0.894 -3.406 0.0001 -0.0003 -0.0004
C11 -2.704 0.273 -5.821 0.0001 0.0002 -0.0001
C12 -3.868 -1.984 -6.697 0.0002 0.0001 -0.0002
C13 -5.416 -3.034 -4.921 0.0001 0.0000 0.0000
S14 -5.450 -1.307 -2.186 0.0000 0.0001 0.0001
H15 7.280 1.057 4.815 0.0075 0.0503 -0.0116
H16 7.727 -1.644 6.771 -0.0296 0.0252 -0.0564
H17 7.295 -1.982 3.461 0.0080 -0.0220 -0.0409
H18 3.326 1.051 2.236 -0.0007 -0.0001 0.0000
H19 -0.854 -0.940 5.297 -0.0002 0.0000 0.0001
H20 -4.069 4.011 -0.913 0.0001 0.0000 0.0001
H21 -1.652 4.492 -3.199 0.0001 0.0002 -0.0001
H22 -1.418 1.410 -6.927 -0.0003 -0.0002 0.0003
H23 -3.573 -2.780 -8.551 -0.0001 0.0000 0.0003
H24 -6.525 -4.733 -5.069 -0.0001 -0.0001 0.0000